Calculated positions (Å), displacements from the relaxed shape (Å), forces (eV/Å, ±0.009) and work on the way back, half of force times distance (eV), a distorted molecule. Atoms in the order of the SMILES, hydrogens last

## FC(F)N1CCN=N1

13
positions, displacements, forces, work
F 1.174 0.168 -1.837 -0.102 -0.017 0.162 7.933 -9.766 -4.745 0.706
C 0.527 1.071 -1.463 0.143 0.008 -0.009 -24.569 -13.619 -6.562 1.782
F 1.072 1.939 -1.197 -0.037 -0.198 -0.115 14.106 23.073 7.040 2.950
N -0.324 0.572 -0.425 -0.059 0.044 -0.101 4.319 -0.007 6.912 0.477
C 0.681 -0.234 0.781 0.175 -0.101 0.051 -7.085 1.495 1.376 0.660
C -0.474 -1.111 1.426 0.118 -0.097 0.116 -3.442 12.815 -4.596 1.091
N -1.486 -1.232 0.232 0.078 -0.080 0.033 1.400 3.105 -1.185 0.089
N -1.257 -0.218 -0.584 0.086 0.078 0.085 -4.515 -5.155 -0.535 0.418
H -0.490 1.181 -2.263 -0.147 -0.151 -0.050 2.750 0.627 0.830 0.270
H 0.931 0.558 1.389 0.040 -0.038 -0.045 1.193 1.410 1.223 0.030
H 1.361 -0.725 0.274 0.037 -0.011 -0.032 3.525 -2.362 -2.206 -0.113
H -0.243 -1.957 1.630 0.021 0.041 0.003 2.705 -10.070 3.151 0.173
H -1.127 -0.461 2.146 -0.006 0.072 0.012 1.681 -1.547 -0.704 0.065

Sum of the work: 8.598 eV. Energy above the relaxed shape: 7.513 eV